Calculated reaction enthalpies from bond strengths (gas phase, 298.15 K, bond dissociation enthalpies in kcal/mol, ±0.5 kcal/mol)

Nc1c[nH]c(NO)c1 + S → NS + ONc1ccc[nH]1
Broken: N-C in Nc1c[nH]c(NO)c1 105.5, S-H in S 90.9
Formed: N-S in NS 66.6, C-H in ONc1ccc[nH]1 119.2
ΔH = 196.4 - 185.8 = 10.6 kcal/mol

CC(=O)c1cc([Si](C)(C)C)[nH]n1 + Br → CBr + C[Si](C)(C)c1cc(C=O)n[nH]1
Broken: C-C in CC(=O)c1cc([Si](C)(C)C)[nH]n1 87.3, Br-H in Br 87.2
Formed: C-Br in CBr 70.2, C-H in C[Si](C)(C)c1cc(C=O)n[nH]1 92.0
ΔH = 174.5 - 162.2 = 12.3 kcal/mol

COC(=O)C1(N)CC1 + C → COC(=O)C1(C)CC1 + N
Broken: C-N in COC(=O)C1(N)CC1 96.5, C-H in C 104.7
Formed: C-C in COC(=O)C1(C)CC1 98.9, N-H in N 107.2
ΔH = 201.2 - 206.1 = -4.9 kcal/mol

O=C1CC(CO)CCN1F + ClCl → OCCl + O=C1CC(Cl)CCN1F
Broken: C-C in O=C1CC(CO)CCN1F 86.3, Cl-Cl in ClCl 57.8
Formed: C-Cl in OCCl 83.2, C-Cl in O=C1CC(Cl)CCN1F 84.1
ΔH = 144.1 - 167.3 = -23.2 kcal/mol

CSC=NO + CCl → C + ON=CSCCl
Broken: H-C in CSC=NO 94.8, C-Cl in CCl 83.6
Formed: H-C in C 104.7, C-Cl in ON=CSCCl 75.7
ΔH = 178.4 - 180.4 = -2.0 kcal/mol